# Electron affinities of radicals, computed (isolated molecules, 298.15 K, ±0.5 kcal/mol)

radical: anion | electron affinity (kcal/mol)
- [N-]=[N+]=NC(=O)[C]1CCCO1: [N-]=[N+]=NC(=O)[C-]1CCCO1 | 35.9
- [N-]=[N+]=NC1CC(C[NH])CO1: [N-]=[N+]=NC1CC(C[NH-])CO1 | 28.2